Distorted molecules, calculated forces (eV/Å, ±0.009) and positions (Å). Atoms in the order of the SMILES, hydrogens last

O=C/C(COc1ccccc1)=N/O:

Energy above the relaxed shape: 4.858 eV

22
forces, positions
O 1.962 1.758 1.030 0.981 -1.779 2.562
C 0.399 -6.520 0.183 -0.060 -1.969 2.022
C -5.325 -2.291 -4.671 -1.024 -1.084 1.590
C 2.129 2.188 4.964 -0.983 0.340 1.645
O -0.166 2.178 -4.107 -0.974 1.038 0.520
C 1.720 -3.607 5.702 0.083 1.043 -0.383
C -4.280 1.345 0.872 1.346 0.434 -0.033
C 2.879 0.610 -5.959 2.262 0.299 -0.962
C -9.547 0.269 8.573 2.076 0.779 -2.323
C 11.495 -0.943 -10.870 0.708 1.332 -2.515
C -10.578 4.599 2.093 -0.136 1.359 -1.629
N 4.487 1.564 3.712 -2.059 -1.746 0.848
O -3.490 -3.685 -2.107 -3.032 -0.892 0.520
H -0.380 2.673 -0.298 -0.282 -3.175 1.904
H 0.390 -0.272 -0.046 -1.867 0.719 2.195
H -1.826 -0.728 -0.815 -0.030 0.646 2.292
H 0.327 -0.580 1.627 1.466 0.032 0.914
H 0.614 -0.393 1.086 3.204 -0.187 -0.893
H 6.040 0.156 -5.958 2.735 0.836 -2.971
H -0.380 -0.569 2.474 0.592 1.704 -3.627
H 1.294 -1.799 1.280 -1.080 1.991 -1.961
H 2.237 4.043 1.233 -3.717 -1.712 0.149

CC(=O)O[C@H]1C(=O)OC[C@H]1c1ccncc1:

Energy above the relaxed shape: 5.080 eV

27
forces, positions
C 8.329 5.335 2.054 1.842 -2.247 1.283
C -11.323 -1.169 0.271 0.579 -1.827 1.322
O 4.781 2.441 0.244 -0.528 -2.534 1.182
O 1.082 2.206 0.128 0.458 -0.556 1.586
C 2.751 1.202 -3.458 -0.795 0.090 1.540
C -0.396 3.387 0.378 -0.647 1.525 2.006
O -1.491 -2.098 -1.704 0.084 2.106 2.792
O 3.024 -2.353 1.582 -1.642 2.302 1.270
C -3.115 -0.217 1.790 -2.194 1.433 0.268
C 6.462 9.643 3.427 -1.447 0.124 0.073
C -2.674 -2.190 0.285 -0.338 0.309 -0.908
C 0.869 -3.219 -0.450 -0.119 -0.720 -1.737
C 0.166 -3.469 -3.584 0.923 -0.562 -2.641
N -0.444 1.327 3.195 1.606 0.494 -3.001
C 4.445 4.061 -4.845 1.308 1.459 -2.067
C 0.352 -0.225 0.424 0.346 1.428 -1.159
H 0.412 -8.132 -1.282 1.963 -3.169 1.202
H -0.768 -0.386 1.354 2.439 -1.749 0.441
H -1.942 0.534 -2.766 2.496 -2.119 2.351
H -3.390 -2.283 3.154 -1.403 -0.466 2.072
H 0.633 0.036 -1.269 -3.210 1.233 0.722
H -0.542 0.138 -1.593 -2.215 2.102 -0.541
H -4.800 -7.446 -1.346 -1.862 -0.689 -0.054
H 0.638 1.512 -0.257 -0.605 -1.738 -1.615
H -0.699 -0.039 0.833 1.196 -1.378 -3.348
H -2.028 -2.229 1.434 1.965 2.451 -2.369
H -0.331 3.636 2.003 0.044 2.210 -0.625

CC(=O)O[C@H]1CC[C@H](Cl)C1=O:

Energy above the relaxed shape: 1.620 eV

20
forces, positions
C 0.394 4.247 -1.489 0.351 0.111 -3.185
C -5.344 4.971 0.301 0.065 0.075 -1.778
O 0.980 -1.054 -0.961 -0.880 0.680 -1.222
O 3.674 -3.876 4.671 0.926 -0.518 -1.139
C 2.521 -0.720 -0.651 0.663 -0.686 0.331
C -2.484 -1.918 -1.052 0.935 0.598 1.157
C 0.985 3.889 3.650 -0.460 0.884 1.701
C -2.270 -0.549 2.085 -1.155 -0.405 1.800
Cl 0.038 0.158 -0.172 -0.580 -1.353 3.254
C 2.691 2.858 -0.661 -0.744 -1.233 0.664
O -1.810 -2.409 -1.210 -1.316 -2.003 0.004
H 0.537 -0.841 0.425 -0.415 0.718 -3.724
H 0.359 -2.794 -1.659 0.377 -0.867 -3.446
H -1.127 -1.064 0.175 1.343 0.650 -3.348
H -0.584 0.583 -0.554 1.405 -1.471 0.631
H 0.918 -0.344 1.213 1.643 0.400 1.899
H 0.736 1.537 -1.281 1.269 1.366 0.554
H 0.255 -0.965 -0.054 -1.008 1.666 1.136
H -0.684 -1.752 -2.710 -0.312 1.450 2.812
H 0.217 0.042 -0.070 -2.240 -0.358 1.917

N#CC[C@H](C#N)C(F)F:

Energy above the relaxed shape: 1.101 eV

13
forces, positions
N 0.349 -5.526 0.655 0.064 -3.004 1.329
C 0.115 4.801 -0.324 -0.052 -1.908 1.167
C -1.527 2.601 -0.160 -0.079 -0.488 1.033
C -5.201 -3.282 0.939 -0.006 0.005 -0.443
C 6.207 -1.530 -2.650 1.178 -0.322 -1.092
N -4.069 1.272 1.611 2.241 -0.652 -1.547
C 3.844 3.824 -3.089 -0.475 1.376 -0.583
F -2.027 -0.453 1.295 -1.641 1.726 -0.169
F -1.015 -0.680 -0.580 0.470 2.184 0.125
H 1.009 -0.767 -0.336 -1.063 -0.067 1.417
H 0.403 -0.582 0.336 0.665 0.081 1.579
H 1.822 0.956 0.533 -0.899 -0.606 -0.943
H 0.089 -0.632 1.769 -0.402 1.721 -1.691